**Computed vibrations (isolated molecules, harmonic)**

CCc1ccc(SC)[nH]1, C7H11NS

Frequencies (harmonic, cm-1): 6, 47, 137, 151, 206, 227, 244, 289, 292, 423, 454, 501, 623, 644, 656, 750, 760, 797, 831, 949, 976, 982, 998, 1028, 1058, 1092, 1115, 1170, 1239, 1267, 1296, 1354, 1363, 1412, 1434, 1463, 1472, 1494, 1498, 1505, 1512, 1519, 1627, 3016, 3046, 3046, 3049, 3123, 3127, 3140, 3155, 3251, 3266, 3670
Zero-point energy: 441.1 kJ/mol
Entropy at 298.15 K (vibrations below 60 cm^-1 counted as 60): 413.4 J/(mol K)
Rotational constants (GHz): 4.759, 0.657, 0.584

CCc1ccc[nH]1, C6H9N

Frequencies (harmonic, cm-1): 45, 150, 210, 330, 387, 472, 627, 631, 687, 717, 783, 802, 872, 897, 948, 1001, 1043, 1067, 1094, 1119, 1141, 1258, 1267, 1322, 1364, 1414, 1444, 1472, 1493, 1505, 1509, 1519, 1624, 3030, 3040, 3089, 3115, 3127, 3245, 3258, 3277, 3686
Zero-point energy: 365.3 kJ/mol
Entropy at 298.15 K (vibrations below 60 cm^-1 counted as 60): 342.3 J/(mol K)
Rotational constants (GHz): 6.630, 1.896, 1.620

CN(C)c1ccc(-c2ccccc2)[nH]1, C12H14N2

Frequencies (harmonic, cm-1): 39, 48, 88, 96, 158, 214, 222, 258, 288, 298, 386, 399, 409, 416, 468, 500, 539, 618, 626, 656, 687, 703, 705, 763, 776, 836, 853, 920, 930, 951, 984, 1000, 1014, 1023, 1047, 1058, 1076, 1088, 1100, 1124, 1172, 1185, 1200, 1205, 1230, 1269, 1313, 1321, 1346, 1354, 1426, 1446, 1468, 1470, 1487, 1492, 1503, 1508, 1515, 1525, 1574, 1621, 1636, 1659, 2969, 2978, 3090, 3092, 3137, 3140, 3171, 3180, 3190, 3197, 3208, 3246, 3265, 3670
Zero-point energy: 621.0 kJ/mol
Entropy at 298.15 K (vibrations below 60 cm^-1 counted as 60): 464.2 J/(mol K)
Rotational constants (GHz): 2.085, 0.333, 0.293